Calculated bond strengths (gas phase, 298.15 K, some bonds left out, from a machine-learned potential, ±3 kJ/mol):

**NC(=O)c1occ([N+](=O)[O-])c1COC1CCCSC1**

bond	radicals formed	bond dissociation enthalpy (kJ/mol)
C-N	amino radical, [NH2] + O=[C]c1occ([N+](=O)[O-])c1COC1CCCSC1	425.5
C-C	N[C]=O + O=[N+]([O-])c1co[c]c1COC1CCCSC1	462.5
C-C	NC(=O)c1[c]c([N+](=O)[O-])co1 + [CH2]OC1CCCSC1	462.9
C-O	[CH2]c1c([N+](=O)[O-])coc1C(N)=O + [O]C1CCCSC1	304.8
C-O	NC(=O)c1occ([N+](=O)[O-])c1C[O] + [CH]1CCCSC1	366.4
N-H	[NH]C(=O)c1occ([N+](=O)[O-])c1COC1CCCSC1 + hydrogen atom, [H]	479.9
C-H	NC(=O)c1o[c]c([N+](=O)[O-])c1COC1CCCSC1 + hydrogen atom, [H]	510.5
C-H	NC(=O)c1occ([N+](=O)[O-])c1[CH]OC1CCCSC1 + hydrogen atom, [H]	358.8
C-H	NC(=O)c1occ([N+](=O)[O-])c1CO[C]1CCCSC1 + hydrogen atom, [H]	404.5
C-H	NC(=O)c1occ([N+](=O)[O-])c1COC1[CH]CCSC1 + hydrogen atom, [H]	420.9
C-H	NC(=O)c1occ([N+](=O)[O-])c1COC1C[CH]CSC1 + hydrogen atom, [H]	410.2
C-H	NC(=O)c1occ([N+](=O)[O-])c1COC1CC[CH]SC1 + hydrogen atom, [H]	394.7
C-H	NC(=O)c1occ([N+](=O)[O-])c1COC1[CH]SCCC1 + hydrogen atom, [H]	396.9

**NC(=O)c1occc1SCn1nnc(C(F)(F)F)n1**

bond	radicals formed	bond dissociation enthalpy (kJ/mol)
C-N	amino radical, [NH2] + O=[C]c1occc1SCn1nnc(C(F)(F)F)n1	428.7
C-C	N[C]=O + FC(F)(F)c1nnn(CSc2[c]occ2)n1	469.3
C-S	NC(=O)c1[c]cco1 + FC(F)(F)c1nnn(C[S])n1	410.6
C-S	NC(=O)c1occc1[S] + [CH2]n1nnc(C(F)(F)F)n1	260.0
C-N	[CH2]Sc1ccoc1C(N)=O + FC(F)(F)C1=N[N]N=N1	427.8
C-C	NC(=O)c1occc1SCn1n[c]nn1 + F[C](F)F	475.2
C-F	NC(=O)c1occc1SCn1nnc([C](F)F)n1 + fluorine atom, [F]	505.6
N-H	[NH]C(=O)c1occc1SCn1nnc(C(F)(F)F)n1 + hydrogen atom, [H]	481.0
C-H	NC(=O)c1o[c]cc1SCn1nnc(C(F)(F)F)n1 + hydrogen atom, [H]	502.2
C-H	NC(=O)c1oc[c]c1SCn1nnc(C(F)(F)F)n1 + hydrogen atom, [H]	508.1
C-H	NC(=O)c1occc1S[CH]n1nnc(C(F)(F)F)n1 + hydrogen atom, [H]	393.7

**NC(=O)c1onnc1NC(=O)C(F)(F)F**

bond	radicals formed	bond dissociation enthalpy (kJ/mol)
C-N	amino radical, [NH2] + O=[C]c1onnc1NC(=O)C(F)(F)F	440.3
C-N	NC(=O)c1[c]nno1 + [NH]C(=O)C(F)(F)F	505.9
C-C	NC(=O)c1onnc1N[C]=O + F[C](F)F	362.1
C-F	NC(=O)c1onnc1NC(=O)[C](F)F + fluorine atom, [F]	503.2
N-H	[NH]C(=O)c1onnc1NC(=O)C(F)(F)F + hydrogen atom, [H]	483.4